**Tautomers, computed (isolated molecules, 298.15 K, ±0.4 kcal/mol)**

tautomer A,tautomer B,ΔH (A to B) (kcal/mol),ΔG (A to B) (kcal/mol)
CS(=O)c1ccc(O)s1,CS(=O)C1=CCC(=O)S1,-5.5,-5.5
CSc1ccc(C(C)=O)s1,C=C(O)c1ccc(SC)s1,13.2,13.5